Computed enthalpies of homolysis (gas phase, 298.15 K, ±1.9 kJ/mol):

C=CCC(CO)CO:

bond: radicals formed | enthalpy of homolysis (kJ/mol)
C-C: [CH]=C (vinyl radical) + [CH2]C(CO)CO | 421.9
C-C: [CH2]C=C (allyl radical) + OC[CH]CO | 317.0
C-C: C=CC[CH]CO + [CH2]O | 366.1
C-O: [CH2]C(CO)CC=C + [OH] (hydroxyl radical) | 399.6
C-H: [CH]=CCC(CO)CO + [H] (hydrogen atom) | 463.8
C-H: C=[C]CC(CO)CO + [H] (hydrogen atom) | 450.2
C-H: C=C[CH]C(CO)CO + [H] (hydrogen atom) | 363.0
C-H: C=CC[C](CO)CO + [H] (hydrogen atom) | 413.6
C-H: C=CCC([CH]O)CO + [H] (hydrogen atom) | 401.5
O-H: C=CCC(C[O])CO + [H] (hydrogen atom) | 444.2

C#CCC(O)NC(C)=O:

C-C: [C]#C + [CH2]C(O)NC(C)=O | 528.7
C-C: C#C[CH2] + CC(=O)N[CH]O | 311.4
C-O: C#CC[CH]NC(C)=O + [OH] (hydroxyl radical) | 397.8
C-N: C#CC[CH]O + CC([NH])=O | 411.2
C-N: C#CCC([NH])O + C[C]=O (acetyl radical) | 406.5
C-C: C#CCC(O)N[C]=O + [CH3] (methyl radical) | 375.5
C-H: [C]#CCC(O)NC(C)=O + [H] (hydrogen atom) | 556.5
C-H: C#C[CH]C(O)NC(C)=O + [H] (hydrogen atom) | 378.3
C-H: C#CC[C](O)NC(C)=O + [H] (hydrogen atom) | 390.5
O-H: C#CCC([O])NC(C)=O + [H] (hydrogen atom) | 456.6
N-H: C#CCC(O)[N]C(C)=O + [H] (hydrogen atom) | 459.1
C-H: C#CCC(O)NC([CH2])=O + [H] (hydrogen atom) | 411.4

NN=CC(F)F:

N-N: [NH2] (amino radical) + [N]=CC(F)F | 275.3
C-C: [CH]=NN + F[CH]F | 402.9
C-F: NN=C[CH]F + [F] (fluorine atom) | 439.3
N-H: [NH]N=CC(F)F + [H] (hydrogen atom) | 385.2
C-H: NN=[C]C(F)F + [H] (hydrogen atom) | 435.8
C-H: NN=C[C](F)F + [H] (hydrogen atom) | 382.0

CC(=O)Oc1ccsc1:

C-C: [CH3] (methyl radical) + O=[C]Oc1ccsc1 | 393.6
C-O: C[C]=O (acetyl radical) + [O]c1ccsc1 | 303.6
C-O: CC([O])=O + [c]1ccsc1 | 422.3
C-H: [CH2]C(=O)Oc1ccsc1 + [H] (hydrogen atom) | 410.6
C-H: CC(=O)Oc1[c]csc1 + [H] (hydrogen atom) | 488.2
C-H: CC(=O)Oc1c[c]sc1 + [H] (hydrogen atom) | 493.5
C-H: CC(=O)Oc1[c]scc1 + [H] (hydrogen atom) | 493.6

Cc1ccc(CN)[nH]1:

C-C: [CH3] (methyl radical) + NCc1cc[c][nH]1 | 463.0
C-C: Cc1cc[c][nH]1 + [CH2]N | 436.9
C-N: [CH2]c1ccc(C)[nH]1 + [NH2] (amino radical) | 299.0
C-H: [CH2]c1ccc(CN)[nH]1 + [H] (hydrogen atom) | 362.1
C-H: Cc1[c]cc(CN)[nH]1 + [H] (hydrogen atom) | 498.4
C-H: Cc1c[c]c(CN)[nH]1 + [H] (hydrogen atom) | 498.3
C-H: Cc1ccc([CH]N)[nH]1 + [H] (hydrogen atom) | 346.1
N-H: Cc1ccc(C[NH])[nH]1 + [H] (hydrogen atom) | 419.9
N-H: CC1=CC=C(CN)[N]1 + [H] (hydrogen atom) | 375.9

C=NOC(=O)CCl:

N-O: C=[N] + [O]C(=O)CCl | 209.6
C-O: C=N[O] + O=[C]CCl | 293.1
C-C: C=NO[C]=O + [CH2]Cl | 356.7
C-Cl: [CH2]C(=O)ON=C + [Cl] (chlorine atom) | 318.8
C-H: [CH]=NOC(=O)CCl + [H] (hydrogen atom) | 440.2
C-H: C=NOC(=O)[CH]Cl + [H] (hydrogen atom) | 384.1

C=COCC(=C)N:

C-O: [CH]=C (vinyl radical) + C=C(N)C[O] | 419.0
C-O: C=C[O] + [CH2]C(=C)N | 224.3
C-C: [CH2]OC=C + C=[C]N | 408.9
C-N: C=[C]COC=C + [NH2] (amino radical) | 433.5
C-H: [CH]=COCC(=C)N + [H] (hydrogen atom) | 472.5
C-H: C=[C]OCC(=C)N + [H] (hydrogen atom) | 459.7
C-H: C=CO[CH]C(=C)N + [H] (hydrogen atom) | 370.8
C-H: [CH]=C(N)COC=C + [H] (hydrogen atom) | 476.3
N-H: C=COCC(=C)[NH] + [H] (hydrogen atom) | 376.9

O=CC1CCN(C=O)C1:

C-C: [CH]=O (formyl radical) + O=CN1C[CH]CC1 | 341.3
C-N: O=CC1CC[N]C1 + [CH]=O (formyl radical) | 383.1
C-H: O=[C]C1CCN(C=O)C1 + [H] (hydrogen atom) | 376.9
C-H: O=C[C]1CCN(C=O)C1 + [H] (hydrogen atom) | 371.1
C-H: O=CC1[CH]CN(C=O)C1 + [H] (hydrogen atom) | 412.6
C-H: O=CC1C[CH]N(C=O)C1 + [H] (hydrogen atom) | 385.0
C-H: O=[C]N1CCC(C=O)C1 + [H] (hydrogen atom) | 394.4
C-H: O=CC1[CH]N(C=O)CC1 + [H] (hydrogen atom) | 379.2